# Reaction enthalpies from bond strengths, computed (gas phase, 298.15 K, bond dissociation enthalpies in kJ/mol, from a machine-learned potential, ±2 kJ/mol)

CCc1nc2ccccc2[nH]1 + chloromethane (CCl) → CCc1nc2ccc(C)cc2[nH]1 + hydrogen chloride (Cl): ΔH -39.7 kJ/mol
  broken: C-H in CCc1nc2ccccc2[nH]1 471.7, C-Cl in chloromethane (CCl) 349.7
  formed: C-C in CCc1nc2ccc(C)cc2[nH]1 430.0, H-Cl in hydrogen chloride (Cl) 431.1